Computed positions (Å) and forces (eV/Å, ±0.009), one bond to hydrogen stretched or pressed. Atoms in the order of the SMILES, hydrogens last

| molecule | bond | relaxed length (Å) | length (Å) | force on H, away from its neighbour (eV/Å) | energy above the relaxed shape (eV) |
| --- | --- | --- | --- | --- | --- |
| O=C(CCCO)Oc1ccccc1 | C4–H17 | 1.090 | 1.417 | -4.441 | 0.982 |

O=C(CCCO)Oc1ccccc1

atom x y z Fx Fy Fz
O1 -1.410 -1.036 0.215 -0.018 -0.016 -0.012
C2 -1.303 0.103 -0.162 0.061 0.029 0.037
C3 -2.061 0.718 -1.303 0.318 0.190 0.033
C4 -1.227 0.721 -2.589 2.924 1.842 0.513
C5 -0.853 -0.667 -3.089 0.368 0.189 0.125
O6 0.117 -1.307 -2.272 -0.061 -0.058 -0.036
O7 -0.433 0.990 0.373 -0.054 -0.019 -0.003
C8 0.480 0.482 1.301 -0.005 0.009 0.039
C9 1.567 -0.248 0.849 0.005 -0.010 -0.046
C10 2.500 -0.695 1.775 0.025 -0.009 0.022
C11 2.341 -0.409 3.128 -0.014 0.011 -0.006
C12 1.243 0.327 3.558 0.019 0.004 0.013
C13 0.300 0.779 2.641 -0.024 0.002 -0.019
H14 -2.326 1.740 -1.037 -0.007 -0.006 -0.007
H15 -2.970 0.137 -1.444 -0.002 -0.029 -0.066
H16 -1.806 1.224 -3.366 0.228 0.155 0.040
H17 -0.041 1.471 -2.389 -3.718 -2.344 -0.633
H18 -0.407 -0.583 -4.077 -0.007 0.004 -0.014
H19 -1.749 -1.288 -3.180 -0.045 0.055 0.029
H20 -0.334 -1.701 -1.520 0.012 0.006 -0.008
H21 1.665 -0.460 -0.207 -0.004 -0.001 0.004
H22 3.353 -1.267 1.439 -0.005 0.002 0.000
H23 3.072 -0.757 3.844 -0.001 -0.004 -0.003
H24 1.117 0.551 4.608 -0.002 -0.001 -0.003
H25 -0.563 1.350 2.950 0.012 -0.003 0.000